Conformers, computed (isolated molecules, atoms numbered as in the SMILES, hydrogens last, from a machine-learned potential, ±0.004 eV):

COC(CCCl)(OC)c1ccc(F)cc1

conformer	shape	energy above the lowest (eV)
1	C1-O2-C3-C4 58°; O2-C3-C4-C5 56°; C3-C4-C5-Cl6 -178°; O2-C3-O7-C8 -59°; O2-C3-C9-C10 -10°	0.000
2	C1-O2-C3-C4 -56°; O2-C3-C4-C5 -177°; C3-C4-C5-Cl6 -177°; O2-C3-O7-C8 51°; O2-C3-C9-C10 33°	0.049
3	C1-O2-C3-C4 -56°; O2-C3-C4-C5 93°; C3-C4-C5-Cl6 -176°; O2-C3-O7-C8 55°; O2-C3-C9-C10 -162°	0.131
4	C1-O2-C3-C4 -57°; O2-C3-C4-C5 -163°; C3-C4-C5-Cl6 -71°; O2-C3-O7-C8 53°; O2-C3-C9-C10 -154°	0.133
5	C1-O2-C3-C4 -53°; O2-C3-C4-C5 -56°; C3-C4-C5-Cl6 175°; O2-C3-O7-C8 -60°; O2-C3-C9-C10 -169°	0.174

CCO[C@@]12CC[C@@H](Br)[C@@H]1C[C@@H](C)C2

conformer	shape	energy above the lowest (eV)
1	C1-C2-O3-C4 -179°; C2-O3-C4-C5 74°	0.000
2	C1-C2-O3-C4 158°; C2-O3-C4-C5 -178°	0.015
3	C1-C2-O3-C4 -175°; C2-O3-C4-C5 -52°	0.023
4	C1-C2-O3-C4 178°; C2-O3-C4-C5 57°	0.052
5	C1-C2-O3-C4 -178°; C2-O3-C4-C5 -63°	0.057

CCO[C@@]12CC[C@@H](Br)[C@H]1C[C@@H](C)C2

conformer	shape	energy above the lowest (eV)
1	C1-C2-O3-C4 166°; C2-O3-C4-C5 62°	0.000
2	C1-C2-O3-C4 63°; C2-O3-C4-C5 45°	0.110
3	C1-C2-O3-C4 -164°; C2-O3-C4-C5 -176°	0.189

CCO[C@@]12CC[C@@H](Br)[C@H]1C[C@H](C)C2

conformer	shape	energy above the lowest (eV)
1	C1-C2-O3-C4 166°; C2-O3-C4-C5 62°	0.000
2	C1-C2-O3-C4 -161°; C2-O3-C4-C5 81°	0.008

O=C(C[C@@H]1CCCNC1)c1ccc2ncccc2c1

conformer	shape	energy above the lowest (eV)
1	O1-C2-C3-C4 9°; C2-C3-C4-C5 -167°; O1-C2-C10-C11 172°; C3 on C4 equatorial	0.000
2	O1-C2-C3-C4 -11°; C2-C3-C4-C5 -71°; O1-C2-C10-C11 -173°; C3 on C4 equatorial	0.004
3	O1-C2-C3-C4 107°; C2-C3-C4-C5 -58°; O1-C2-C10-C11 170°; C3 on C4 equatorial	0.015
4	O1-C2-C3-C4 101°; C2-C3-C4-C5 -64°; O1-C2-C10-C11 176°; C3 on C4 equatorial	0.016
5	O1-C2-C3-C4 -99°; C2-C3-C4-C5 -175°; O1-C2-C10-C11 3°; C3 on C4 axial	0.051

c1nnoc1O[C@@H]1[C@@H]2C[C@H]3CCCC[C@@H]3[C@@H]21

conformer	shape	energy above the lowest (eV)
1	O4-C5-O6-C7 180°; C5-O6-C7-C8 155°; C9 on C10 equatorial; C16 on C15 equatorial	0.000
2	O4-C5-O6-C7 -178°; C5-O6-C7-C8 -74°; C9 on C10 equatorial; C16 on C15 equatorial	0.003
3	O4-C5-O6-C7 9°; C5-O6-C7-C8 148°; C9 on C10 equatorial; C16 on C15 equatorial	0.019
4	O4-C5-O6-C7 -179°; C5-O6-C7-C8 -75°	0.208